# Computed reaction thermochemistry (gas phase, 298.15 K, from a machine-learned potential, ±0.4 kcal/mol)

reaction                 reaction enthalpy (kcal/mol)  Gibbs energy of reaction (kcal/mol)  log10 K
C=CBr + Cl = C=CCl + Br  1.0                           1.0                                  -0.7